Electron affinities of radicals, calculated (isolated molecules, 298.15 K, ±0.017 eV)

radical	anion	electron affinity (eV)
CN=CC[NH]	CN=CC[NH-]	1.001